**Conformers of Cc1ccc2c(C(C)C)ccnc2c1 (calculated, gas phase, atoms numbered as in the SMILES, hydrogens last, from a machine-learned potential, ±0.004 eV)**

| conformer | shape | relative energy (eV) |
| --- | --- | --- |
| 1 | C5-C6-C7-C8 -160° | 0.000 |
| 2 | C5-C6-C7-C8 65° | 0.083 |